Bond lengths and angles, calculated (isolated molecules, atoms numbered as in the SMILES, hydrogens last):

N[C@@H]1CC[C@@H](Br)C[C@H]1[C@@H](F)Cl

bond,length (Å)
N1-C2,1.462
C2-C3,1.528
C3-C4,1.527
C4-C5,1.515
C5-Br6,1.954
C5-C7,1.515
C7-C8,1.530
C8-C9,1.516
C9-F10,1.369
C9-Cl11,1.780
C8-C2,1.529
N1-H12,1.014
N1-H13,1.011
C2-H14,1.093
C3-H15,1.096
C3-H16,1.091
C4-H17,1.089
C4-H18,1.092
C5-H19,1.089
C7-H20,1.088
C7-H21,1.091
C8-H22,1.098
C9-H23,1.083

angle,value (degrees)
N1-C2-C3,113.8
N1-C2-C8,109.4
C3-C2-C8,110.0
C2-C3-C4,112.4
C3-C4-C5,109.3
C4-C5-Br6,109.9
C4-C5-C7,111.6
Br6-C5-C7,109.5
C5-C7-C8,110.1
C7-C8-C9,112.0
C7-C8-C2,111.9
C9-C8-C2,111.8
C8-C9-F10,109.4
C8-C9-Cl11,112.5

C=C(C)C(C[Si](C)(C)C)(OC)OC

bond,length (Å)
C1=C2,1.333
C2-C3,1.501
C2-C4,1.520
C4-C5,1.525
C5-Si6,1.889
Si6-C7,1.871
Si6-C8,1.867
Si6-C9,1.870
C4-O10,1.410
O10-C11,1.415
C4-O12,1.420
O12-C13,1.418
C1-H14,1.082
C1-H15,1.079
C3-H16,1.090
C3-H17,1.090
C3-H18,1.088
C5-H19,1.093
C5-H20,1.093
C7-H21,1.091
C7-H22,1.091
C7-H23,1.091
C8-H24,1.089
C8-H25,1.091
C8-H26,1.092
C9-H27,1.091
C9-H28,1.092
C9-H29,1.090
C11-H30,1.086
C11-H31,1.092
C11-H32,1.090
C13-H33,1.086
C13-H34,1.092
C13-H35,1.090

angle,value (degrees)
C1-C2-C3,122.2
C1-C2-C4,122.2
C3-C2-C4,115.6
C2-C4-C5,111.9
C2-C4-O10,107.0
C2-C4-O12,110.1
C5-C4-O10,112.4
C5-C4-O12,105.2
O10-C4-O12,110.3
C4-C5-Si6,118.9
C5-Si6-C7,105.7
C5-Si6-C8,112.7
C5-Si6-C9,111.2
C7-Si6-C8,109.4